Calculated tautomers (isolated molecules, 298.15 K, ±2 kJ/mol)

{"tautomer_a": "C#Cc1cc(N=C(C)O)c(CC)o1", "tautomer_b": "C#Cc1cc(NC(C)=O)c(CC)o1", "delta_h_a_to_b_kj_per_mol": -39.3, "delta_g_a_to_b_kj_per_mol": -42.2}
{"tautomer_a": "C#Cc1cc(NC(=C)O)c(CC)o1", "tautomer_b": "C#Cc1cc(NC(C)=O)c(CC)o1", "delta_h_a_to_b_kj_per_mol": -98.9, "delta_g_a_to_b_kj_per_mol": -99.5}
{"tautomer_a": "C#Cc1cc(OC(=C)O)c(F)o1", "tautomer_b": "C#Cc1cc(OC(C)=O)c(F)o1", "delta_h_a_to_b_kj_per_mol": -103.0, "delta_g_a_to_b_kj_per_mol": -104.6}
{"tautomer_a": "C#Cc1cc(OC(=C)O)oc1C#C", "tautomer_b": "C#Cc1cc(OC(C)=O)oc1C#C", "delta_h_a_to_b_kj_per_mol": -110.8, "delta_g_a_to_b_kj_per_mol": -112.1}
{"tautomer_a": "C#CC1C=C([N+](=O)[O-])OC1=S", "tautomer_b": "C#Cc1cc([N+](=O)[O-])oc1S", "delta_h_a_to_b_kj_per_mol": -61.6, "delta_g_a_to_b_kj_per_mol": -62.3}
{"tautomer_a": "C#Cc1oc(-c2ccccc2)cc1NC(=C)O", "tautomer_b": "C#Cc1oc(-c2ccccc2)cc1NC(C)=O", "delta_h_a_to_b_kj_per_mol": -103.8, "delta_g_a_to_b_kj_per_mol": -106.5}
{"tautomer_a": "C#Cc1oc(-c2ccccc2)cc1N=C(C)O", "tautomer_b": "C#Cc1oc(-c2ccccc2)cc1NC(C)=O", "delta_h_a_to_b_kj_per_mol": -43.8, "delta_g_a_to_b_kj_per_mol": -47.9}
{"tautomer_a": "C#Cc1oc(Cl)cc1OC(=C)O", "tautomer_b": "C#Cc1oc(Cl)cc1OC(C)=O", "delta_h_a_to_b_kj_per_mol": -104.1, "delta_g_a_to_b_kj_per_mol": -106.0}